Electron affinities of radicals, calculated (gas phase, 298.15 K, machine-learned potential, ±0.6 kcal/mol)

radical,anion,electron affinity (kcal/mol)
[CH2]C(=O)OCCC(CC(C)=O)C(=O)OC,[CH2-]C(=O)OCCC(CC(C)=O)C(=O)OC,49.6
COC(=O)C([CH]C(C)=O)CCOC(C)=O,COC(=O)C([CH-]C(C)=O)CCOC(C)=O,49.6
COC(=O)[C](CCOC(C)=O)CC(C)=O,COC(=O)[C-](CCOC(C)=O)CC(C)=O,49.6
[CH2]C(=O)CC(CCOC(C)=O)C(=O)OC,[CH2-]C(=O)CC(CCOC(C)=O)C(=O)OC,50.6